Relaxed molecules, calculated positions (Å). Atoms in no particular order

Positions:
H1 -1.212 -3.566 1.754
H2 1.606 3.630 -0.933
C3 1.273 -0.921 -0.624
C4 -1.024 -0.723 0.270
H5 1.132 3.680 0.785
C6 -0.151 -0.961 -0.955
H7 -2.063 1.073 -0.291
H8 -1.998 0.733 1.466
O9 -0.452 2.200 -1.463
N10 -1.428 -1.616 1.078
H11 -1.630 -3.436 0.049
C12 -1.028 -2.998 0.847
O13 -0.303 1.540 0.687
H14 2.127 2.355 0.197
H15 0.026 -3.092 0.581
C16 -1.454 0.693 0.528
H17 -0.392 -1.930 -1.392
C18 2.442 -0.884 -0.333
C19 1.324 3.038 -0.071
C20 0.101 2.238 -0.393
H21 -0.368 -0.196 -1.699
H22 3.473 -0.857 -0.082

SMILES: C#CC/C(COC(C)=O)=N\C

Positions:
C1 -0.624 -1.425 -1.706
C2 1.651 -0.195 2.171
H3 -0.995 -0.234 -4.011
F4 -0.646 -2.363 -2.730
H5 -0.118 -0.665 4.876
H6 -1.617 -0.272 3.039
C7 -0.733 -0.131 2.429
H8 -0.184 -1.894 -0.829
C9 1.510 0.250 0.865
C10 -0.865 0.315 1.121
H11 1.534 -0.686 4.708
H12 -1.852 0.536 0.740
H13 0.994 1.584 -1.363
C14 -1.091 1.681 -1.532
H15 -1.657 -1.151 -1.488
C16 0.187 -0.229 -2.161
H17 1.200 -0.558 -2.385
H18 2.636 -0.392 2.572
C19 0.162 0.911 -1.131
C20 0.255 0.510 0.315
N21 0.653 -0.892 4.270
O22 -1.410 1.378 -2.813
H23 0.273 1.012 -3.947
O24 -1.729 2.453 -0.881
H25 2.398 0.402 0.262
C26 0.526 -0.392 2.972
C27 -0.456 0.451 -3.362

SMILES: Nc1ccc([C@@H]2C(=O)OC[C@@H]2CF)cc1

Positions:
N1 -2.035 -0.176 -0.325
H2 -0.302 1.719 0.329
O3 2.185 -0.973 -0.468
C4 -0.563 -0.380 -0.093
H5 3.008 -0.855 -2.586
O6 2.074 -0.629 -2.678
H7 -0.837 1.681 3.730
O8 -1.436 -0.168 2.545
O9 -2.614 -1.202 -0.570
H10 -0.408 -1.128 -2.103
H11 -0.430 -1.348 0.387
H12 1.002 0.696 0.918
O13 -0.390 1.785 2.881
C14 -0.719 0.709 2.143
C15 -0.078 0.753 0.785
H16 -0.068 0.584 -1.975
C17 1.542 -0.691 -1.444
C18 0.071 -0.377 -1.475

SMILES: O=NC(CC(=O)O)CC(=O)O

Positions:
H1 -0.666 1.376 4.298
C2 0.221 1.429 2.347
H3 -0.937 -0.218 -4.143
H4 0.916 2.214 2.617
C5 -1.580 -0.556 1.675
O6 2.057 -0.234 -3.757
H7 -0.593 -1.942 -4.093
C8 0.995 -0.684 -3.410
C9 1.737 -0.685 -1.171
H10 -0.727 -0.472 -0.279
H11 -3.282 -0.983 3.568
H12 2.674 -1.079 -1.560
H13 0.162 -0.919 -5.348
H14 1.486 2.480 0.227
H15 -2.658 0.072 4.691
O16 0.694 -0.983 -2.133
C17 -0.166 -0.968 -4.316
C18 0.256 0.904 1.051
C19 -1.583 -0.046 2.973
C20 -0.679 -0.086 0.730
C21 1.234 1.434 0.093
H22 -2.295 -1.322 1.401
C23 -0.671 0.961 3.297
N24 -2.447 -0.563 3.940
C25 1.865 0.777 -0.893
H26 1.444 -1.233 -0.282
H27 2.544 1.327 -1.528

SMILES: CC(=O)OC/C=C\c1ccc(N)cc1

Positions:
H1 -2.251 1.608 0.039
H2 0.250 -2.790 -1.722
C3 0.796 -0.132 0.267
H4 2.164 -1.800 -0.218
N5 -0.170 2.954 1.882
N6 -0.696 2.240 1.168
S7 -1.197 -0.916 -1.136
H8 1.425 0.447 0.926
C9 -0.486 0.233 -0.067
C10 0.219 -1.885 -1.139
C11 1.194 -1.348 -0.352
C12 -1.246 1.388 0.352

SMILES: [N-]=[N+]=Cc1cccs1

Positions:
C1 -0.482 -2.598 -2.882
H2 -0.405 1.007 -2.256
H3 1.384 -0.782 -2.676
S4 -0.546 -0.984 2.379
H5 -0.054 2.259 -0.232
C6 0.817 -0.780 -1.742
C7 -1.435 1.534 2.824
H8 0.126 -2.512 -3.774
H9 1.677 1.077 2.567
O10 1.244 0.876 0.621
H11 1.515 -1.019 -0.938
H12 -1.324 2.609 2.859
H13 -0.887 -1.927 -0.941
H14 0.400 -1.168 1.451
C15 0.234 0.580 -1.495
C16 0.417 1.294 -0.388
C17 0.866 1.363 1.900
C18 -0.435 0.774 2.372
C19 -0.258 -1.826 -1.819
H20 0.781 2.453 1.881
H21 -2.362 1.107 3.177
H22 -1.274 -3.332 -2.887

SMILES: C=CC/C=C\OCC(=C)S

Positions:
H1 0.743 2.642 -0.507
O2 -1.922 1.948 0.877
C3 -0.016 -2.490 0.923
C4 -1.288 2.463 -0.010
C5 0.483 -0.554 -0.688
O6 1.173 -1.810 1.326
C7 0.858 -1.841 -0.063
H8 -1.609 3.431 -0.438
H9 0.584 0.576 1.057
H10 -0.208 1.783 -1.693
C11 0.376 0.585 -0.005
H12 0.010 -3.566 1.042
C13 -0.037 1.881 -0.617
H14 -0.937 -1.988 1.194
H15 0.282 -0.580 -1.754
H16 1.510 -2.482 -0.646

SMILES: O=CC/C=C/[C@@H]1CO1

Positions:
H1 3.611 1.451 -0.620
C2 -2.068 1.113 2.765
H3 -1.302 -4.272 -0.213
C4 0.390 0.442 -0.240
H5 1.932 1.017 1.140
H6 -0.940 -0.028 -1.857
C7 0.995 0.536 -2.580
H8 -2.349 -3.466 1.080
F9 -2.256 2.232 3.433
F10 -3.229 0.771 2.193
C11 3.253 1.212 -3.246
C12 1.672 0.875 0.101
C13 -0.953 1.289 1.701
F14 -1.747 0.154 3.642
C15 2.616 1.123 -0.882
H16 0.736 0.416 -3.622
C17 -0.893 -2.235 0.173
O18 -0.396 2.359 1.653
H19 -0.095 -2.173 -0.555
C20 2.278 0.953 -2.227
C21 -1.549 -3.389 0.356
C22 -0.623 0.159 0.806
C23 0.059 0.285 -1.587
H24 -1.971 -1.189 1.704
N25 4.044 1.418 -4.066
C26 -1.212 -1.053 0.945

SMILES: C=C/C=C(/C(=O)C(F)(F)F)c1ccc(C#N)cc1